Computed bond dissociation enthalpies of COC(=O)c1ccc2cccc(CN)c2c1 (isolated molecules, 298.15 K, ±0.03 eV):

| bond | radicals formed | bond dissociation enthalpy (eV) |
| --- | --- | --- |
| C-N | [CH2]c1cccc2ccc(C(=O)OC)cc12 + [NH2] | 3.114 |
| C-H | COC(=O)c1ccc2cccc([CH]N)c2c1 + [H] | 3.418 |
| C-O | [CH3] + NCc1cccc2ccc(C([O])=O)cc12 | 3.804 |
| C-C | COC(=O)c1ccc2ccc[c]c2c1 + [CH2]N | 4.139 |
| C-H | [CH2]OC(=O)c1ccc2cccc(CN)c2c1 + [H] | 4.301 |
| N-H | COC(=O)c1ccc2cccc(C[NH])c2c1 + [H] | 4.335 |
| C-O | C[O] + NCc1cccc2ccc([C]=O)cc12 | 4.341 |
| C-C | CO[C]=O + NCc1cccc2cc[c]cc12 | 4.692 |
| C-H | COC(=O)c1[c]c2c(CN)cccc2cc1 + [H] | 4.862 |
| C-H | COC(=O)c1ccc2c[c]cc(CN)c2c1 + [H] | 4.884 |
| C-H | COC(=O)c1ccc2cc[c]c(CN)c2c1 + [H] | 4.885 |
| C-H | COC(=O)c1c[c]c2cccc(CN)c2c1 + [H] | 4.909 |
| C-H | COC(=O)c1ccc2[c]ccc(CN)c2c1 + [H] | 4.917 |
| C-H | COC(=O)c1[c]cc2cccc(CN)c2c1 + [H] | 4.946 |